## Calculated bonds broken and formed (isolated molecules, 298.15 K, bond dissociation enthalpies in kJ/mol, ±2 kJ/mol)

COS(=O)(=O)OCC(F)(F)F + O → CO + O=S(=O)(O)OCC(F)(F)F; broken C-O in COS(=O)(=O)OCC(F)(F)F 373.7, O-H in O 496.4; formed C-O in CO 384.1, O-H in O=S(=O)(O)OCC(F)(F)F 459.8; ΔH 870.1 - 843.9 = 26.2 kJ/mol